Bond strengths, calculated (isolated molecules, 298.15 K, ±2 kJ/mol):

**ClC1CCCCC1 (chlorocyclohexane)**

bond: radicals formed | bond dissociation enthalpy (kJ/mol)
- C-Cl: [Cl] (chlorine atom) + [CH]1CCCCC1 | 362
- C-H: Cl[C]1CCCCC1 + [H] (hydrogen atom) | 404
- C-H: ClC1[CH]CCCC1 + [H] (hydrogen atom) | 412
- C-H: ClC1C[CH]CCC1 + [H] (hydrogen atom) | 414
- C-H: ClC1CC[CH]CC1 + [H] (hydrogen atom) | 416

**CC(C)(C)CC(=O)C=CCCl**

- C-C: [CH3] (methyl radical) + C[C](C)CC(=O)C=CCCl | 360
- C-C: C[C](C)C (tert-butyl radical) + [CH2]C(=O)C=CCCl | 335
- C-C: [CH2]C(C)(C)C + O=[C]C=CCCl | 351
- C-C: CC(C)(C)C[C]=O + [CH]=CCCl | 399
- C-C: [CH]=CC(=O)CC(C)(C)C + [CH2]Cl | 414
- C-Cl: [CH2]C=CC(=O)CC(C)(C)C + [Cl] (chlorine atom) | 276
- C-H: [CH2]C(C)(C)CC(=O)C=CCCl + [H] (hydrogen atom) | 428
- C-H: CC(C)(C)[CH]C(=O)C=CCCl + [H] (hydrogen atom) | 383
- C-H: CC(C)(C)CC(=O)[C]=CCCl + [H] (hydrogen atom) | 456
- C-H: CC(C)(C)CC(=O)C=[C]CCl + [H] (hydrogen atom) | 452
- C-H: CC(C)(C)CC(=O)C=C[CH]Cl + [H] (hydrogen atom) | 337

**Nc1cccc(CCO)c1**

- C-N: [NH2] (amino radical) + OCCc1c[c]ccc1 | 436
- C-C: Nc1c[c]ccc1 + [CH2]CO | 436
- C-C: [CH2]c1cccc(N)c1 + [CH2]O | 318
- C-O: [CH2]Cc1cccc(N)c1 + [OH] (hydroxyl radical) | 402
- N-H: [NH]c1cccc(CCO)c1 + [H] (hydrogen atom) | 382
- C-H: Nc1[c]ccc(CCO)c1 + [H] (hydrogen atom) | 475
- C-H: Nc1c[c]cc(CCO)c1 + [H] (hydrogen atom) | 470
- C-H: Nc1cc[c]c(CCO)c1 + [H] (hydrogen atom) | 475
- C-H: Nc1cccc([CH]CO)c1 + [H] (hydrogen atom) | 379
- C-H: Nc1cccc(C[CH]O)c1 + [H] (hydrogen atom) | 399
- O-H: Nc1cccc(CC[O])c1 + [H] (hydrogen atom) | 443
- C-H: Nc1[c]c(CCO)ccc1 + [H] (hydrogen atom) | 474